Calculated conformers of Cc1ncc(/C(=C/[C@H]2C[C@@H](N)C[C@H]2NN)N(C)C)cn1 (isolated molecules, atoms numbered as in the SMILES, hydrogens last, ±0.1 kcal/mol):

conformer	shape	relative energy (kcal/mol)
1	C4-C5-C6-C7 41°; C6-C7-C8-C9 127°; C9-C10-N11-H30 54°; C12-C13-N14-N15 -158°; C13-N14-N15-H36 34°	0.00
2	C4-C5-C6-C7 -49°; C6-C7-C8-C9 145°; C9-C10-N11-H30 57°; C12-C13-N14-N15 -178°; C13-N14-N15-H36 -80°	1.45
3	C4-C5-C6-C7 139°; C6-C7-C8-C9 124°; C9-C10-N11-H30 -65°; C12-C13-N14-N15 -69°; C13-N14-N15-H36 -30°	1.60
4	C4-C5-C6-C7 -38°; C6-C7-C8-C9 120°; C9-C10-N11-H30 -179°; C12-C13-N14-N15 -74°; C13-N14-N15-H36 86°	1.92
5	C4-C5-C6-C7 135°; C6-C7-C8-C9 116°; C9-C10-N11-H30 -64°; C12-C13-N14-N15 -72°; C13-N14-N15-H36 -31°	2.21